Enthalpies of homolysis, calculated (gas phase, 298.15 K, some bonds left out, ±0.5 kcal/mol):

**COC(=O)c1ncsn1**

bond	radicals formed	enthalpy of homolysis (kcal/mol)
C-O	methyl radical, [CH3] + [O]C(=O)c1ncsn1	88.1
C-O	methoxy radical, C[O] + O=[C]c1ncsn1	100.5
C-C	CO[C]=O + [c]1ncsn1	102.6
C-H	COC(=O)c1n[c]sn1 + hydrogen atom, [H]	112.9

**COC(=O)c1nn[nH]n1**

bond	radicals formed	enthalpy of homolysis (kcal/mol)
C-O	methyl radical, [CH3] + [O]C(=O)c1nn[nH]n1	89.5
C-H	[CH2]OC(=O)c1nn[nH]n1 + hydrogen atom, [H]	99.6
C-O	methoxy radical, C[O] + O=[C]c1nn[nH]n1	100.9
C-C	CO[C]=O + [c]1nn[nH]n1	110.5
N-H	COC(=O)C1=N[N]N=N1 + hydrogen atom, [H]	114.2

**COC(=O)c1nnc(C)o1**

bond	radicals formed	enthalpy of homolysis (kcal/mol)
C-O	methyl radical, [CH3] + Cc1nnc(C([O])=O)o1	90.5
C-H	[CH2]c1nnc(C(=O)OC)o1 + hydrogen atom, [H]	92.9
C-H	[CH2]OC(=O)c1nnc(C)o1 + hydrogen atom, [H]	99.7
C-O	methoxy radical, C[O] + Cc1nnc([C]=O)o1	100.9
C-C	CO[C]=O + Cc1nn[c]o1	109.7
C-C	COC(=O)c1nn[c]o1 + methyl radical, [CH3]	117.4